# Bond lengths and angles of C=C[C@H](C#N)OC/C=C\c1ccc(Cl)cc1 (calculated, isolated molecules, atoms numbered as in the SMILES, hydrogens last)

{"bond": "C1=C2", "length_angstrom": 1.329}
{"bond": "C2-C3", "length_angstrom": 1.500}
{"bond": "C3-C4", "length_angstrom": 1.481}
{"bond": "C4#N5", "length_angstrom": 1.156}
{"bond": "C3-O6", "length_angstrom": 1.409}
{"bond": "O6-C7", "length_angstrom": 1.432}
{"bond": "C7-C8", "length_angstrom": 1.491}
{"bond": "C8=C9", "length_angstrom": 1.340}
{"bond": "C9-C10", "length_angstrom": 1.470}
{"bond": "C10:C11", "length_angstrom": 1.398}
{"bond": "C11:C12", "length_angstrom": 1.389}
{"bond": "C12:C13", "length_angstrom": 1.388}
{"bond": "C13-Cl14", "length_angstrom": 1.731}
{"bond": "C13:C15", "length_angstrom": 1.389}
{"bond": "C15:C16", "length_angstrom": 1.387}
{"bond": "C16:C10", "length_angstrom": 1.398}
{"bond": "C1-H17", "length_angstrom": 1.079}
{"bond": "C1-H18", "length_angstrom": 1.081}
{"bond": "C2-H19", "length_angstrom": 1.082}
{"bond": "C3-H20", "length_angstrom": 1.098}
{"bond": "C7-H21", "length_angstrom": 1.093}
{"bond": "C7-H22", "length_angstrom": 1.095}
{"bond": "C8-H23", "length_angstrom": 1.082}
{"bond": "C9-H24", "length_angstrom": 1.084}
{"bond": "C11-H25", "length_angstrom": 1.081}
{"bond": "C12-H26", "length_angstrom": 1.080}
{"bond": "C15-H27", "length_angstrom": 1.080}
{"bond": "C16-H28", "length_angstrom": 1.082}

{"angle": "C1-C2-C3", "value_degrees": 125.1}
{"angle": "C2-C3-C4", "value_degrees": 112.0}
{"angle": "C2-C3-O6", "value_degrees": 108.2}
{"angle": "C4-C3-O6", "value_degrees": 110.4}
{"angle": "C3-C4-N5", "value_degrees": 178.2}
{"angle": "C3-O6-C7", "value_degrees": 112.5}
{"angle": "O6-C7-C8", "value_degrees": 108.7}
{"angle": "C7-C8-C9", "value_degrees": 125.3}
{"angle": "C8-C9-C10", "value_degrees": 127.1}
{"angle": "C9-C10-C11", "value_degrees": 122.4}
{"angle": "C9-C10-C16", "value_degrees": 119.2}
{"angle": "C11-C10-C16", "value_degrees": 118.5}
{"angle": "C10-C11-C12", "value_degrees": 121.0}
{"angle": "C11-C12-C13", "value_degrees": 119.2}